Bonds broken and formed (calculated, isolated molecules, 298.15 K, bond dissociation enthalpies in kJ/mol, from a machine-learned potential, ±2 kJ/mol)

COCNC(=O)C(N)[N+](=O)[O-] + methane, C → methylamine, CN + COCNC(=O)C[N+](=O)[O-]; broken N-C in COCNC(=O)C(N)[N+](=O)[O-] 364, C-H in methane, C 438; formed N-C in methylamine, CN 352, C-H in COCNC(=O)C[N+](=O)[O-] 402; ΔH 802 - 754 = 48 kJ/mol